Calculated deprotonation enthalpies (isolated molecules, 298.15 K, from a machine-learned potential, ±2 kJ/mol)

O=[N+]([O-])CCCCCC(F)(F)F:

ion formed: atom; deprotonation enthalpy (kJ/mol)
O=[N+]([O-])[CH-]CCCCC(F)(F)F: C; 1458

CN(C)c1cc(O)oc1-c1ccccc1:

CN(C)c1cc([O-])oc1-c1ccccc1: O; 1380

CC(C=O)CC1CC1:

C[C-](C=O)CC1CC1: C; 1519

CS(=O)(=O)C1CCC(C#N)C(Cl)C1:

CS(=O)(=O)[C-]1CCC(C#N)C(Cl)C1: C; 1480
[CH2-]S(=O)(=O)C1CCC(C#N)C(Cl)C1: C; 1482

C=CC(SC)S(C)=O:

C=C[C-](SC)S(C)=O: C; 1462
C=CC(SC)S([CH2-])=O: C; 1551

CC(=O)CC(=N)O:

CC(=O)[CH-]C(=N)O: C; 1406
CC(=O)CC(=N)[O-]: O; 1427